Enthalpies of homolysis of CC(=O)COC(=O)CC(C)C, computed (isolated molecules, 298.15 K, machine-learned potential, ±2 kJ/mol):

bond: radicals formed | enthalpy of homolysis (kJ/mol)
- C-H: [CH2]C(C)CC(=O)OCC(C)=O + [H] (hydrogen atom) | 426.5
- C-O: CC(=O)C[O] + CC(C)C[C]=O | 416.4
- C-H: [CH2]C(=O)COC(=O)CC(C)C + [H] (hydrogen atom) | 405.3
- C-H: C[C](C)CC(=O)OCC(C)=O + [H] (hydrogen atom) | 403.2
- C-C: CC(=O)CO[C]=O + [CH2]C(C)C | 401.8
- C-H: CC(=O)COC(=O)[CH]C(C)C + [H] (hydrogen atom) | 395.9
- C-H: CC(=O)[CH]OC(=O)CC(C)C + [H] (hydrogen atom) | 380.7
- C-C: C[CH]CC(=O)OCC(C)=O + [CH3] (methyl radical) | 372.5
- C-C: [CH3] (methyl radical) + CC(C)CC(=O)OC[C]=O | 358.6
- C-C: [CH2]C(=O)OCC(C)=O + C[CH]C (isopropyl radical) | 356.4
- C-O: [CH2]C(C)=O + CC(C)CC([O])=O | 343.8
- C-C: C[C]=O (acetyl radical) + [CH2]OC(=O)CC(C)C | 342.6